## Vibrations of CC(=O)NC[C@@H](C)OC(=O)CC(C)(C)C, C11H21NO3, calculated (isolated molecules, harmonic)

Vibrational wavenumbers, cm⁻¹: 26, 29, 43, 50, 55, 74, 92, 114, 162, 194, 224, 227, 234, 270, 286, 296, 303, 321, 336, 384, 395, 422, 433, 451, 466, 477, 535, 614, 633, 666, 738, 810, 819, 871, 921, 930, 944, 954, 956, 968, 968, 997, 1009, 1059, 1059, 1070, 1108, 1142, 1151, 1156, 1185, 1236, 1270, 1279, 1285, 1308, 1321, 1342, 1361, 1395, 1403, 1404, 1408, 1415, 1424, 1433, 1469, 1478, 1480, 1486, 1490, 1492, 1495, 1497, 1510, 1512, 1514, 1522, 1555, 1749, 1788, 3018, 3026, 3033, 3045, 3055, 3059, 3065, 3094, 3097, 3103, 3103, 3104, 3109, 3118, 3123, 3128, 3135, 3136, 3145, 3152, 3654
Zero-point energy: 8.583 eV
Entropy at 298.15 K (vibrations below 60 cm^-1 counted as 60): 573.8 J/(mol K)
Rotational constants (GHz): 0.760, 0.388, 0.299